**Calculated vibrations (isolated molecules, harmonic)**

C=Cn1c(/C=N/O[Si](C)(C)C)ccc1C(F)(F)F, C11H15F3N2OSi

Harmonic vibrations (cm^-1): 17, 31, 42, 56, 64, 96, 104, 128, 140, 149, 152, 157, 161, 177, 192, 210, 216, 246, 274, 282, 311, 356, 379, 402, 423, 455, 529, 552, 618, 634, 654, 672, 678, 692, 700, 704, 728, 753, 762, 770, 781, 805, 861, 871, 873, 888, 920, 924, 962, 978, 994, 999, 1033, 1063, 1150, 1160, 1211, 1235, 1283, 1289, 1291, 1296, 1322, 1353, 1376, 1426, 1452, 1453, 1460, 1461, 1466, 1467, 1475, 1479, 1546, 1606, 1652, 1697, 3031, 3032, 3034, 3113, 3114, 3117, 3123, 3124, 3124, 3149, 3173, 3216, 3264, 3272, 3276
Zero-point energy: 154.9 kcal/mol
Entropy at 298.15 K (vibrations below 60 cm^-1 counted as 60): 623.9 J/(mol K)
Rotational constants (GHz): 1.014, 0.138, 0.130

C=Cn1c(/C=N\O[Si](C)(C)C)ccc1C(F)(F)F, C11H15F3N2OSi

Harmonic vibrations (cm^-1): 20, 25, 51, 57, 66, 92, 109, 131, 133, 145, 151, 153, 172, 188, 191, 210, 223, 242, 285, 288, 309, 369, 372, 402, 493, 537, 552, 566, 620, 639, 668, 671, 678, 697, 701, 703, 732, 746, 762, 771, 781, 812, 867, 872, 873, 895, 916, 933, 934, 972, 974, 1000, 1030, 1068, 1150, 1161, 1207, 1234, 1280, 1289, 1291, 1296, 1325, 1357, 1371, 1416, 1446, 1453, 1461, 1461, 1466, 1468, 1476, 1479, 1526, 1600, 1663, 1696, 3032, 3032, 3033, 3113, 3114, 3116, 3120, 3124, 3126, 3171, 3197, 3213, 3270, 3270, 3304
Zero-point energy: 155.3 kcal/mol
Entropy at 298.15 K (vibrations below 60 cm^-1 counted as 60): 620.1 J/(mol K)
Rotational constants (GHz): 0.895, 0.155, 0.143

C[C@@H](CS(C)(=O)=O)OC(=O)C[C@@H]1CO1, C8H14O5S

Harmonic vibrations (cm^-1): 15, 61, 72, 78, 100, 117, 127, 168, 222, 223, 236, 263, 286, 296, 350, 366, 382, 424, 460, 468, 492, 536, 613, 701, 714, 801, 832, 846, 881, 895, 909, 929, 980, 986, 994, 1010, 1068, 1086, 1119, 1135, 1156, 1161, 1178, 1183, 1224, 1232, 1282, 1292, 1294, 1331, 1357, 1374, 1378, 1406, 1421, 1438, 1454, 1461, 1474, 1477, 1497, 1506, 1538, 1795, 3049, 3055, 3057, 3060, 3101, 3124, 3126, 3135, 3138, 3141, 3161, 3163, 3175, 3225
Zero-point energy: 141.3 kcal/mol
Entropy at 298.15 K (vibrations below 60 cm^-1 counted as 60): 517.7 J/(mol K)
Rotational constants (GHz): 0.823, 0.464, 0.374

O[C@@H]1C[C@@H]1/C=C/c1ccco1, C9H10O2

Harmonic vibrations (cm^-1): 44, 72, 89, 125, 214, 275, 285, 310, 363, 413, 493, 586, 605, 685, 742, 743, 778, 803, 846, 854, 875, 899, 904, 947, 982, 1003, 1018, 1031, 1049, 1104, 1134, 1174, 1175, 1188, 1235, 1246, 1276, 1295, 1305, 1325, 1394, 1423, 1428, 1492, 1538, 1611, 1712, 3139, 3144, 3168, 3169, 3191, 3241, 3256, 3268, 3291, 3839
Zero-point energy: 106.9 kcal/mol
Entropy at 298.15 K (vibrations below 60 cm^-1 counted as 60): 418.0 J/(mol K)
Rotational constants (GHz): 3.379, 0.467, 0.434

O[C@@H]1C[C@@H]1/C=C\c1ccco1, C9H10O2

Harmonic vibrations (cm^-1): 30, 46, 115, 143, 210, 263, 289, 313, 426, 457, 562, 605, 609, 693, 721, 743, 776, 783, 824, 853, 878, 885, 900, 941, 988, 998, 1013, 1034, 1056, 1105, 1133, 1137, 1179, 1186, 1237, 1241, 1265, 1305, 1318, 1348, 1424, 1429, 1443, 1492, 1539, 1604, 1702, 3142, 3150, 3163, 3183, 3228, 3247, 3258, 3269, 3293, 3826
Zero-point energy: 107.2 kcal/mol
Entropy at 298.15 K (vibrations below 60 cm^-1 counted as 60): 413.8 J/(mol K)
Rotational constants (GHz): 3.125, 0.532, 0.491

O[C@@H]1C[C@H]1/C=C/c1ccco1, C9H10O2

Harmonic vibrations (cm^-1): 31, 66, 95, 118, 204, 259, 301, 326, 378, 422, 472, 543, 605, 676, 744, 764, 802, 810, 842, 877, 895, 899, 917, 944, 954, 982, 1031, 1061, 1082, 1102, 1105, 1121, 1187, 1193, 1225, 1230, 1296, 1300, 1311, 1331, 1361, 1427, 1439, 1503, 1533, 1608, 1711, 3139, 3156, 3158, 3168, 3181, 3250, 3258, 3269, 3293, 3835
Zero-point energy: 106.9 kcal/mol
Entropy at 298.15 K (vibrations below 60 cm^-1 counted as 60): 418.5 J/(mol K)
Rotational constants (GHz): 4.170, 0.426, 0.404